**Electron affinities of radicals, computed (isolated molecules, 298.15 K, ±0.5 kcal/mol)**

radical: anion | electron affinity (kcal/mol)
CSCC([NH])CC=O: CSCC([NH-])CC=O | 31.5
CSCC(N)[CH]C=O: CSCC(N)[CH-]C=O | 49.9
[NH]C1(C(=O)c2ncc3ccc4c(c3n2)CCNC4)CCCC1: [NH-]C1(C(=O)c2ncc3ccc4c(c3n2)CCNC4)CCCC1 | 41.7
NC1(C(=O)c2ncc3ccc4c(c3n2)CC[N]C4)CCCC1: NC1(C(=O)c2ncc3ccc4c(c3n2)CC[N-]C4)CCCC1 | 34.5
C=CCOC(=O)[CH]C(N)=O: C=CCOC(=O)[CH-]C(N)=O | 63.7
C=CCOC(=O)CC([NH])=O: C=CCOC(=O)CC([NH-])=O | 72.6
O=C(OCO)[C](O)S: O=C(OCO)[C-](O)S | 46.5
O=C(OCO)C(O)[S]: O=C(OCO)C(O)[S-] | 67.7
CC#CC1=CC=C([Si](C)(C)C)[N]1: CC#Cc1ccc([Si](C)(C)C)[n-]1 | 57.0
[NH]C1CCNC(=O)C1: [NH-]C1CCNC(=O)C1 | 29.8
NC1CC[N]C(=O)C1: NC1CC[N-]C(=O)C1 | 57.1
NC1[CH]C(=O)NCC1: NC1[CH-]C(=O)NCC1 | 37.1